# Calculated bonds broken and formed (gas phase, 298.15 K, bond dissociation enthalpies in kJ/mol, ±2 kJ/mol)

CC(C)c1ccc2nc(S)[nH]c2c1 + [H][H] (hydrogen) -> C (methane) + CCc1ccc2nc(S)[nH]c2c1: ΔH -48 kJ/mol
  broken: C-C in CC(C)c1ccc2nc(S)[nH]c2c1 318, H-H in [H][H] (hydrogen) 435
  formed: C-H in C (methane) 438, C-H in CCc1ccc2nc(S)[nH]c2c1 363